## Reaction enthalpies from bond strengths (calculated, gas phase, 298.15 K, bond dissociation enthalpies in kJ/mol, from a machine-learned potential, ±2 kJ/mol)

CC(C)(C)c1ccnc(C(F)(F)F)c1 + O -> CO + CC(C)c1ccnc(C(F)(F)F)c1: ΔH 64.7 kJ/mol
  broken: C-C in CC(C)(C)c1ccnc(C(F)(F)F)c1 314.6, O-H in O 496.4
  formed: C-O in CO 384.1, C-H in CC(C)c1ccnc(C(F)(F)F)c1 362.2

O=C(O)c1nc(CO)cs1 + ClCl -> O=C(O)Cl + OCc1csc(Cl)n1: ΔH -65.0 kJ/mol
  broken: C-C in O=C(O)c1nc(CO)cs1 435.4, Cl-Cl in ClCl 242.0
  formed: C-Cl in O=C(O)Cl 352.0, C-Cl in OCc1csc(Cl)n1 390.4